Bond strengths, calculated (gas phase, 298.15 K, machine-learned potential, ±0.5 kcal/mol):

CN(C)C=CCBr:

bond: radicals formed; bond dissociation enthalpy (kcal/mol)
- C-N: [CH3] (methyl radical) + C[N]C=CCBr; 68.0
- C-N: C[N]C + [CH]=CCBr; 97.6
- C-C: [CH]=CN(C)C + [CH2]Br; 103.0
- C-Br: [CH2]C=CN(C)C + [Br] (bromine atom); 56.2
- C-H: [CH2]N(C)C=CCBr + [H] (hydrogen atom); 91.6
- C-H: CN(C)[C]=CCBr + [H] (hydrogen atom); 106.4
- C-H: CN(C)C=[C]CBr + [H] (hydrogen atom); 111.6
- C-H: CN(C)C=C[CH]Br + [H] (hydrogen atom); 86.1

c1nc(C2CC2)cs1:

- C-C: [c]1cscn1 + [CH]1CC1; 115.0
- C-H: [c]1nc(C2CC2)cs1 + [H] (hydrogen atom); 109.5
- C-H: c1nc([C]2CC2)cs1 + [H] (hydrogen atom); 98.9
- C-H: [CH]1CC1c1cscn1 + [H] (hydrogen atom); 108.4
- C-H: [c]1scnc1C1CC1 + [H] (hydrogen atom); 118.4

CSC(C)N:

- C-S: [CH3] (methyl radical) + CC(N)[S]; 73.5
- C-S: C[S] + C[CH]N; 67.6
- C-C: CS[CH]N + [CH3] (methyl radical); 81.1
- C-N: C[CH]SC + [NH2] (amino radical); 81.3
- C-H: [CH2]SC(C)N + [H] (hydrogen atom); 93.2
- C-H: CS[C](C)N + [H] (hydrogen atom); 89.6
- C-H: [CH2]C(N)SC + [H] (hydrogen atom); 101.5
- N-H: CSC(C)[NH] + [H] (hydrogen atom); 100.1

C=CN1CC1C1CO1:

- C-N: [CH]=C (vinyl radical) + C1[N]C1C1CO1; 93.4
- C-C: C=CN1[CH]C1 + [CH]1CO1; 102.0
- C-H: [CH]=CN1CC1C1CO1 + [H] (hydrogen atom); 112.9
- C-H: C=[C]N1CC1C1CO1 + [H] (hydrogen atom); 106.5
- C-H: C=CN1[CH]C1C1CO1 + [H] (hydrogen atom); 104.9
- C-H: C=CN1C[C]1C1CO1 + [H] (hydrogen atom); 104.2
- C-H: C=CN1CC1[C]1CO1 + [H] (hydrogen atom); 103.9
- C-H: C=CN1CC1C1[CH]O1 + [H] (hydrogen atom); 104.0

O=C(NCO)OCBr:

- C-N: O=[C]OCBr + [NH]CO; 104.3
- C-N: [NH]C(=O)OCBr + [CH2]O; 99.8
- C-O: [CH2]NC(=O)OCBr + [OH] (hydroxyl radical); 93.3
- C-O: O=[C]NCO + [O]CBr; 97.5
- C-O: [O]C(=O)NCO + [CH2]Br; 88.2
- C-Br: [CH2]OC(=O)NCO + [Br] (bromine atom); 68.3
- N-H: O=C([N]CO)OCBr + [H] (hydrogen atom); 110.3
- C-H: O=C(N[CH]O)OCBr + [H] (hydrogen atom); 99.1
- O-H: [O]CNC(=O)OCBr + [H] (hydrogen atom); 107.4
- C-H: O=C(NCO)O[CH]Br + [H] (hydrogen atom); 99.7

CS(=O)N1CCN=N1:

- C-S: [CH3] (methyl radical) + O=[S]N1CCN=N1; 54.6
- N-S: C[S]=O + C1CN=N[N]1; 43.2
- C-H: [CH2]S(=O)N1CCN=N1 + [H] (hydrogen atom); 104.0
- C-H: CS(=O)N1[CH]CN=N1 + [H] (hydrogen atom); 92.4
- C-H: CS(=O)N1C[CH]N=N1 + [H] (hydrogen atom); 82.6

CC1CCC1CCO:

- C-C: [CH3] (methyl radical) + OCCC1[CH]CC1; 91.5
- C-C: CC1[CH]CC1 + [CH2]CO; 91.0
- C-C: [CH2]C1CCC1C + [CH2]O; 85.2
- C-O: [CH2]CC1CCC1C + [OH] (hydroxyl radical); 94.0
- C-H: [CH2]C1CCC1CCO + [H] (hydrogen atom); 99.6
- C-H: C[C]1CCC1CCO + [H] (hydrogen atom); 98.6
- C-H: CC1[CH]CC1CCO + [H] (hydrogen atom); 100.5
- C-H: CC1C[CH]C1CCO + [H] (hydrogen atom); 100.6
- C-H: CC1CC[C]1CCO + [H] (hydrogen atom); 98.0
- C-H: CC1CCC1[CH]CO + [H] (hydrogen atom); 98.2
- C-H: CC1CCC1C[CH]O + [H] (hydrogen atom); 95.2
- O-H: CC1CCC1CC[O] + [H] (hydrogen atom); 104.6